Calculated conformers (isolated molecules, atoms numbered as in the SMILES, hydrogens last, ±0.1 kcal/mol)

CNc1ccn(C(=O)O[C@H]2CCCN[C@H]3CCC[C@H]32)c1

conformer,shape,relative energy (kcal/mol)
1,C1-N2-C3-C4 -169°; C5-N6-C7-O8 -175°; N6-C7-O9-C10 -174°; C7-O9-C10-C11 82°,0.00
2,C1-N2-C3-C4 171°; C5-N6-C7-O8 -174°; N6-C7-O9-C10 -172°; C7-O9-C10-C11 77°,0.58
3,C1-N2-C3-C4 170°; C5-N6-C7-O8 -178°; N6-C7-O9-C10 -178°; C7-O9-C10-C11 80°,0.83
4,C1-N2-C3-C4 -169°; C5-N6-C7-O8 0°; N6-C7-O9-C10 180°; C7-O9-C10-C11 155°,1.47
5,C1-N2-C3-C4 -170°; C5-N6-C7-O8 180°; N6-C7-O9-C10 -179°; C7-O9-C10-C11 82°,1.64

CNc1ccn(C(=O)O[C@H]2CCCN[C@@H]3CCC[C@@H]32)c1

conformer,shape,relative energy (kcal/mol)
1,C1-N2-C3-C4 171°; C5-N6-C7-O8 0°; N6-C7-O9-C10 -179°; C7-O9-C10-C11 80°,0.00
2,C1-N2-C3-C4 -170°; C5-N6-C7-O8 -179°; N6-C7-O9-C10 -178°; C7-O9-C10-C11 -62°,1.25
3,C1-N2-C3-C4 170°; C5-N6-C7-O8 180°; N6-C7-O9-C10 179°; C7-O9-C10-C11 80°,1.48
4,C1-N2-C3-C4 169°; C5-N6-C7-O8 179°; N6-C7-O9-C10 -179°; C7-O9-C10-C11 79°,1.78
5,C1-N2-C3-C4 37°; C5-N6-C7-O8 179°; N6-C7-O9-C10 180°; C7-O9-C10-C11 81°,2.28

Cc1ccc(CC(=O)/C=C(\O)B(O)O)cc1

conformer,shape,relative energy (kcal/mol)
1,C4-C5-C6-C7 -65°; C5-C6-C7-O8 106°; C6-C7-C9-C10 178°; C9-C10-O11-H25 0°; C9-C10-B12-O13 -1°; hydrogen bond O11-H···O8 1.69 Å,0.00
2,C4-C5-C6-C7 68°; C5-C6-C7-O8 -109°; C6-C7-C9-C10 -180°; C9-C10-O11-H25 0°; C9-C10-B12-O13 180°; hydrogen bond O11-H···O8 1.69 Å,0.00
3,C4-C5-C6-C7 -61°; C5-C6-C7-O8 125°; C6-C7-C9-C10 -180°; C9-C10-O11-H25 0°; C9-C10-B12-O13 2°; hydrogen bond O11-H···O8 1.68 Å,2.68
4,C4-C5-C6-C7 -112°; C5-C6-C7-O8 -130°; C6-C7-C9-C10 178°; C9-C10-O11-H25 0°; C9-C10-B12-O13 -4°; hydrogen bond O11-H···O8 1.68 Å,2.70

CS[C@H]1C[C@@H](C(N)=O)[C@H]2CNCC[C@H]21

conformer,shape,relative energy (kcal/mol)
1,C1-S2-C3-C4 176°; C4-C5-C6-N7 -140°; C5-C6-N7-H22 6°; C5 on C9 axial; C3 on C14 equatorial; hydrogen bond N11-H···O8 2.25 Å,0.00
2,C1-S2-C3-C4 176°; C4-C5-C6-N7 -144°; C5-C6-N7-H22 -179°; C5 on C9 axial; C3 on C14 equatorial,0.01
3,C1-S2-C3-C4 176°; C4-C5-C6-N7 -156°; C5-C6-N7-H22 -167°; C5 on C9 axial; C3 on C14 equatorial,1.29
4,C1-S2-C3-C4 70°; C4-C5-C6-N7 14°; C5-C6-N7-H22 169°; C5 on C9 axial; C3 on C14 equatorial,2.30
5,C1-S2-C3-C4 -51°; C4-C5-C6-N7 156°; C5-C6-N7-H22 -179°; C5 on C9 axial; C3 on C14 equatorial; hydrogen bond N7-H···N11 1.86 Å,2.69

CC(=O)c1ccc2nc(S(C)(=O)=O)[nH]c2c1

conformer,shape,relative energy (kcal/mol)
1,C1-C2-C4-C5 2°; N8-C9-S10-C11 51°,0.00
2,C1-C2-C4-C5 179°; N8-C9-S10-C11 -49°,0.41

CC(=O)NCC(=N)S(C)(=O)=O

conformer,shape,relative energy (kcal/mol)
1,C1-C2-N4-C5 171°; C2-N4-C5-C6 -67°; N4-C5-C6-N7 -38°; C5-C6-S8-C9 -74°; hydrogen bond N7-H···O10 2.26 Å,0.00
2,C1-C2-N4-C5 -174°; C2-N4-C5-C6 75°; N4-C5-C6-N7 -87°; C5-C6-S8-C9 -170°,0.44
3,C1-C2-N4-C5 175°; C2-N4-C5-C6 -75°; N4-C5-C6-N7 88°; C5-C6-S8-C9 169°,0.45
4,C1-C2-N4-C5 178°; C2-N4-C5-C6 -157°; N4-C5-C6-N7 -3°; C5-C6-S8-C9 -68°; hydrogen bond N7-H···O10 2.23 Å,1.43